Calculated geometry (isolated molecules, Å, at the energy minimum)

**COc1ccc(/C=C(\C)C2CC2)cc1, C13H16O**

Rotational constants (GHz): 2.166, 0.273, 0.256

30
COc1ccc(/C=C(\C)C2CC2)cc1
C -4.8711 0.9939 1.7211
O -4.1451 1.7522 0.7746
C -2.9121 1.2894 0.4334
C -2.3293 0.1396 0.9556
C -1.0548 -0.2392 0.5342
C -0.3390 0.5090 -0.3973
C 1.0013 0.1328 -0.8726
C 2.0192 -0.3568 -0.1470
C 1.9967 -0.5386 1.3438
C 3.3054 -0.7500 -0.7819
C 3.4117 -1.1512 -2.2208
C 3.5313 -2.1983 -1.1469
C -0.9611 1.6491 -0.9276
C -2.2211 2.0421 -0.5183
H -4.3441 0.9434 2.6756
H -5.0579 -0.0178 1.3569
H -5.8160 1.5092 1.8563
H -2.8502 -0.4725 1.6754
H -0.6272 -1.1506 0.9274
H 1.1795 0.3037 -1.9286
H 1.9054 -1.5943 1.6082
H 1.1828 0.0071 1.8138
H 2.9401 -0.1895 1.7666
H 4.1742 -0.2523 -0.3668
H 2.5119 -1.1577 -2.8160
H 4.3066 -0.8693 -2.7537
H 2.6916 -2.8660 -1.0206
H 4.5005 -2.6322 -0.9542
H -0.4363 2.2384 -1.6685
H -2.6930 2.9263 -0.9222

**COc1ccc(/C=C(/C2CC2)S(C)(=O)=O)cc1, C13H16O3S**

Rotational constants (GHz): 0.880, 0.228, 0.203

33
COc1ccc(/C=C(/C2CC2)S(C)(=O)=O)cc1
C 5.0143 -1.4416 -0.8885
O 4.1915 -0.6969 -1.7680
C 2.8900 -0.5514 -1.4164
C 2.3170 -1.0930 -0.2694
C 0.9676 -0.8722 0.0015
C 0.1756 -0.1141 -0.8575
C -1.2563 0.1267 -0.6238
C -1.9108 0.4981 0.4884
C -3.3895 0.5791 0.5802
C -4.1321 -0.5663 1.2210
C -4.2575 -0.3169 -0.2554
S -1.1214 0.9520 2.0229
C 0.2020 2.0375 1.5818
O -0.5676 -0.2165 2.6492
O -2.0761 1.7455 2.7422
C 0.7627 0.3924 -2.0265
C 2.1016 0.1921 -2.2994
H 5.0471 -0.9836 0.1010
H 6.0061 -1.4305 -1.3268
H 4.6654 -2.4715 -0.8008
H 2.8975 -1.6883 0.4180
H 0.5345 -1.2906 0.8979
H -1.8876 -0.0099 -1.4971
H -3.7777 1.5596 0.8149
H -3.5438 -1.4169 1.5311
H -4.9620 -0.3186 1.8634
H -3.7788 -1.0205 -0.9189
H -5.1815 0.0998 -0.6251
H 0.9612 1.5085 1.0163
H -0.2084 2.8724 1.0214
H 0.5988 2.3803 2.5355
H 0.1587 0.9624 -2.7208
H 2.5596 0.5929 -3.1922

**COc1ccc(/C=C(\C2CC2)S(C)(=O)=O)cc1, C13H16O3S**

Rotational constants (GHz): 1.041, 0.193, 0.175

33
COc1ccc(/C=C(\C2CC2)S(C)(=O)=O)cc1
C -0.1213 -2.6877 -4.9729
O -0.1320 -1.3671 -4.4629
C 0.0545 -1.2206 -3.1285
C 0.0491 0.0943 -2.6550
C 0.2202 0.3522 -1.3092
C 0.4087 -0.6933 -0.3918
C 0.6161 -0.5024 1.0424
C 0.2312 0.5232 1.8215
C -0.5255 1.7410 1.4309
C -1.8144 2.1076 2.1276
C -1.8457 1.6127 0.7155
S 0.6813 0.3825 3.5328
C 1.5978 1.8669 3.8156
O -0.5042 0.4497 4.3402
O 1.5767 -0.7273 3.6956
C 0.4437 -1.9963 -0.8897
C 0.2571 -2.2733 -2.2401
H 0.8400 -3.1710 -4.7930
H -0.9183 -3.2867 -4.5301
H -0.2870 -2.5961 -6.0407
H -0.0870 0.8971 -3.3653
H 0.2281 1.3755 -0.9684
H 1.1371 -1.3095 1.5459
H 0.0901 2.5807 1.1281
H -2.1543 1.4445 2.9061
H -1.9940 3.1576 2.3018
H -2.0546 2.3166 -0.0760
H -2.2068 0.6101 0.5435
H 0.9548 2.7217 3.6249
H 2.4737 1.8706 3.1729
H 1.8903 1.8400 4.8627
H 0.6131 -2.8167 -0.2044
H 0.2814 -3.2966 -2.5800

**COc1ccc(/C=C(/CF)C2CC2)cc1, C13H15FO**

Rotational constants (GHz): 1.370, 0.272, 0.250

30
COc1ccc(/C=C(/CF)C2CC2)cc1
C 3.0674 2.0962 3.1684
O 2.1295 1.0917 3.5013
C 1.2151 0.7660 2.5511
C 0.3004 -0.2286 2.9023
C -0.6699 -0.6216 2.0004
C -0.7499 -0.0581 0.7192
C -1.8073 -0.5061 -0.1946
C -1.7708 -0.6161 -1.5337
C -3.0074 -1.0465 -2.2559
F -3.4044 -0.0419 -3.1413
C -0.5933 -0.3635 -2.4077
C 0.7713 -0.8752 -2.0541
C -0.0019 -1.5276 -3.1642
C 0.1595 0.9458 0.3948
C 1.1375 1.3611 1.2951
H 2.5716 3.0447 2.9554
H 3.6711 1.8018 2.3082
H 3.7064 2.2092 4.0374
H 0.3680 -0.6721 3.8850
H -1.3772 -1.3900 2.2849
H -2.7343 -0.7929 0.2934
H -3.8329 -1.2238 -1.5686
H -2.8286 -1.9358 -2.8608
H -0.6289 0.5648 -2.9641
H 1.6229 -0.2648 -2.3140
H 0.8693 -1.4219 -1.1289
H 0.3136 -1.3644 -4.1830
H -0.4136 -2.5063 -2.9636
H 0.0995 1.4280 -0.5698
H 1.8174 2.1479 1.0075